Computed bond lengths and angles (isolated molecules, atoms numbered as in the SMILES, hydrogens last):

C=C[C@@H](CC)N/C=C/C=O

bond,length (Å)
C1=C2,1.330
C2-C3,1.503
C3-C4,1.527
C4-C5,1.520
C3-N6,1.453
N6-C7,1.352
C7=C8,1.354
C8-C9,1.445
C9=O10,1.217

angle,value (degrees)
C1-C2-C3,124.2
C2-C3-C4,111.9
C2-C3-N6,111.1
C4-C3-N6,108.2
C3-C4-C5,113.0
C3-N6-C7,124.2
N6-C7-C8,127.5
C7-C8-C9,118.3
C8-C9-O10,125.3

C=C[C@@H](CC)N/C=C\C=O

bond,length (Å)
C1=C2,1.331
C2-C3,1.508
C3-C4,1.532
C4-C5,1.523
C3-N6,1.445
N6-C7,1.336
C7=C8,1.371
C8-C9,1.429
C9=O10,1.236

angle,value (degrees)
C1-C2-C3,125.3
C2-C3-C4,111.4
C2-C3-N6,112.5
C4-C3-N6,110.3
C3-C4-C5,113.6
C3-N6-C7,123.4
N6-C7-C8,124.3
C7-C8-C9,121.2
C8-C9-O10,124.8

C=C[C@@H](CC)N/C=C/N

bond,length (Å)
C1=C2,1.331
C2-C3,1.502
C3-C4,1.530
C4-C5,1.520
C3-N6,1.453
N6-C7,1.407
C7=C8,1.338
C8-N9,1.415

angle,value (degrees)
C1-C2-C3,124.5
C2-C3-C4,110.6
C2-C3-N6,110.1
C4-C3-N6,108.1
C3-C4-C5,113.5
C3-N6-C7,118.8
N6-C7-C8,127.0
C7-C8-N9,123.9

C=C[C@@H](CC)N/C=C\N

bond,length (Å)
C1=C2,1.331
C2-C3,1.499
C3-C4,1.527
C4-C5,1.521
C3-N6,1.460
N6-C7,1.409
C7=C8,1.337
C8-N9,1.409

angle,value (degrees)
C1-C2-C3,124.4
C2-C3-C4,111.3
C2-C3-N6,109.1
C4-C3-N6,108.5
C3-C4-C5,113.1
C3-N6-C7,116.1
N6-C7-C8,121.6
C7-C8-N9,121.8